Computed conformers (isolated molecules, atoms numbered as in the SMILES, hydrogens last, machine-learned potential, ±0.4 kJ/mol)

**FC(F)(F)c1ccc(-c2ccc([C@@H]3CO3)[nH]2)cc1**

conformer: shape, relative energy (kJ/mol)
- 1: F1-C2-C5-C6 94°; C7-C8-C9-C10 163°; C11-C12-C13-C14 -126°, 0.00
- 2: F1-C2-C5-C6 -34°; C7-C8-C9-C10 -17°; C11-C12-C13-C14 -126°, 0.00
- 3: F1-C2-C5-C6 -174°; C7-C8-C9-C10 157°; C11-C12-C13-C14 -128°, 0.12
- 4: F1-C2-C5-C6 149°; C7-C8-C9-C10 156°; C11-C12-C13-C14 56°, 11.18

**FC(F)(F)c1ccc(-c2cccs2)[nH]1**

- 1: F1-C2-C5-C6 30°; C7-C8-C9-C10 -1°, 0.00
- 2: F1-C2-C5-C6 -179°; C7-C8-C9-C10 -180°, 0.54

**FC(F)(F)c1ccc(Oc2ccccc2)[nH]1**

- 1: F1-C2-C5-C6 108°; C7-C8-O9-C10 -93°; C8-O9-C10-C11 179°, 0.00
- 2: F1-C2-C5-C6 3°; C7-C8-O9-C10 19°; C8-O9-C10-C11 60°, 1.33

**FC(F)(F)c1ccc(S)[nH]1**

- 1: F1-C2-C5-C6 108°; C7-C8-S9-H13 -97°, 0.00
- 2: F1-C2-C5-C6 -175°; C7-C8-S9-H13 94°, 1.44

**FC(F)c1ccc(C2CCC2)[nH]1**

- 1: F1-C2-C4-C5 124°; C6-C7-C8-C9 -119°, 0.00
- 2: F1-C2-C4-C5 121°; C6-C7-C8-C9 1°, 0.70
- 3: F1-C2-C4-C5 -119°; C6-C7-C8-C9 18°, 0.93
- 4: F1-C2-C4-C5 118°; C6-C7-C8-C9 116°, 6.09

**FCc1ccc(-c2ccc(C(F)(F)F)cc2)[nH]1**

- 1: F1-C2-C3-C4 115°; C5-C6-C7-C8 -156°; C9-C10-C11-F12 126°, 0.00
- 2: F1-C2-C3-C4 -9°; C5-C6-C7-C8 -23°; C9-C10-C11-F12 -158°, 12.95